Calculated bonds broken and formed (isolated molecules, 298.15 K, bond dissociation enthalpies in kJ/mol, ±2 kJ/mol):

CS(=O)C=CC1CC1 + Br (hydrogen bromide) → CS(=O)C=C(Br)C1CC1 + [H][H] (hydrogen)
Broken: C-H in CS(=O)C=CC1CC1 447.8, Br-H in Br (hydrogen bromide) 364.7
Formed: C-Br in CS(=O)C=C(Br)C1CC1 310.5, H-H in [H][H] (hydrogen) 435.4
ΔH = 812.5 - 745.9 = 66.6 kJ/mol